Effects of one substituent, calculated (gas phase, 298.15 K, ±2 kJ/mol):

Bond dissociation enthalpy

{"substituent": "methyl", "molecule": "CCC(=O)Nc1cccc(C=O)c1", "product": "CCC(=O)[N]c1cccc(C=O)c1 + [H]", "bond_dissociation_enthalpy_kj_per_mol": 408.1}
{"substituent": "H", "molecule": "CC(=O)Nc1cccc(C=O)c1", "product": "CC(=O)[N]c1cccc(C=O)c1 + [H]", "bond_dissociation_enthalpy_kj_per_mol": 408.6}
{"substituent": "hydroxy", "molecule": "O=Cc1cccc(NC(=O)CO)c1", "product": "O=Cc1cccc([N]C(=O)CO)c1 + [H]", "bond_dissociation_enthalpy_kj_per_mol": 408.7}
{"substituent": "ethyl", "molecule": "CCCC(=O)Nc1cccc(C=O)c1", "product": "CCCC(=O)[N]c1cccc(C=O)c1 + [H]", "bond_dissociation_enthalpy_kj_per_mol": 409.0}
{"substituent": "hydroxymethyl", "molecule": "O=Cc1cccc(NC(=O)CCO)c1", "product": "O=Cc1cccc([N]C(=O)CCO)c1 + [H]", "bond_dissociation_enthalpy_kj_per_mol": 409.5}
{"substituent": "tert-butyl", "molecule": "CC(C)(C)CC(=O)Nc1cccc(C=O)c1", "product": "CC(C)(C)CC(=O)[N]c1cccc(C=O)c1 + [H]", "bond_dissociation_enthalpy_kj_per_mol": 411.1}
{"substituent": "vinyl", "molecule": "C=CCC(=O)Nc1cccc(C=O)c1", "product": "C=CCC(=O)[N]c1cccc(C=O)c1 + [H]", "bond_dissociation_enthalpy_kj_per_mol": 411.6}
{"substituent": "cyclopropyl", "molecule": "O=Cc1cccc(NC(=O)CC2CC2)c1", "product": "O=Cc1cccc([N]C(=O)CC2CC2)c1 + [H]", "bond_dissociation_enthalpy_kj_per_mol": 413.3}
{"substituent": "mercapto", "molecule": "O=Cc1cccc(NC(=O)CS)c1", "product": "O=Cc1cccc([N]C(=O)CS)c1 + [H]", "bond_dissociation_enthalpy_kj_per_mol": 413.9}
{"substituent": "cyano", "molecule": "N#CCC(=O)Nc1cccc(C=O)c1", "product": "N#CCC(=O)[N]c1cccc(C=O)c1 + [H]", "bond_dissociation_enthalpy_kj_per_mol": 414.3}
{"substituent": "methylthio", "molecule": "CSCC(=O)Nc1cccc(C=O)c1", "product": "CSCC(=O)[N]c1cccc(C=O)c1 + [H]", "bond_dissociation_enthalpy_kj_per_mol": 414.8}
{"substituent": "methylsulfonyl", "molecule": "CS(=O)(=O)CC(=O)Nc1cccc(C=O)c1", "product": "CS(=O)(=O)CC(=O)[N]c1cccc(C=O)c1 + [H]", "bond_dissociation_enthalpy_kj_per_mol": 415.8}
{"substituent": "bromo", "molecule": "O=Cc1cccc(NC(=O)CBr)c1", "product": "O=Cc1cccc([N]C(=O)CBr)c1 + [H]", "bond_dissociation_enthalpy_kj_per_mol": 416.3}
{"substituent": "carbamoyl", "molecule": "NC(=O)CC(=O)Nc1cccc(C=O)c1", "product": "NC(=O)CC(=O)[N]c1cccc(C=O)c1 + [H]", "bond_dissociation_enthalpy_kj_per_mol": 417.3}
{"substituent": "chloro", "molecule": "O=Cc1cccc(NC(=O)CCl)c1", "product": "O=Cc1cccc([N]C(=O)CCl)c1 + [H]", "bond_dissociation_enthalpy_kj_per_mol": 417.3}
{"substituent": "aminomethyl", "molecule": "NCCC(=O)Nc1cccc(C=O)c1", "product": "NCCC(=O)[N]c1cccc(C=O)c1 + [H]", "bond_dissociation_enthalpy_kj_per_mol": 417.5}
{"substituent": "acetoxy", "molecule": "CC(=O)OCC(=O)Nc1cccc(C=O)c1", "product": "CC(=O)OCC(=O)[N]c1cccc(C=O)c1 + [H]", "bond_dissociation_enthalpy_kj_per_mol": 417.5}
{"substituent": "ethynyl", "molecule": "C#CCC(=O)Nc1cccc(C=O)c1", "product": "C#CCC(=O)[N]c1cccc(C=O)c1 + [H]", "bond_dissociation_enthalpy_kj_per_mol": 417.8}
{"substituent": "phenyl", "molecule": "O=Cc1cccc(NC(=O)Cc2ccccc2)c1", "product": "O=Cc1cccc([N]C(=O)Cc2ccccc2)c1 + [H]", "bond_dissociation_enthalpy_kj_per_mol": 418.3}
{"substituent": "amino", "molecule": "NCC(=O)Nc1cccc(C=O)c1", "product": "NCC(=O)[N]c1cccc(C=O)c1 + [H]", "bond_dissociation_enthalpy_kj_per_mol": 418.7}
{"substituent": "formyl", "molecule": "O=CCC(=O)Nc1cccc(C=O)c1", "product": "O=CCC(=O)[N]c1cccc(C=O)c1 + [H]", "bond_dissociation_enthalpy_kj_per_mol": 419.0}
{"substituent": "trifluoromethyl", "molecule": "O=Cc1cccc(NC(=O)CC(F)(F)F)c1", "product": "O=Cc1cccc([N]C(=O)CC(F)(F)F)c1 + [H]", "bond_dissociation_enthalpy_kj_per_mol": 420.3}
{"substituent": "acetamido", "molecule": "CC(=O)NCC(=O)Nc1cccc(C=O)c1", "product": "CC(=O)NCC(=O)[N]c1cccc(C=O)c1 + [H]", "bond_dissociation_enthalpy_kj_per_mol": 421.1}
{"substituent": "isopropyl", "molecule": "CC(C)CC(=O)Nc1cccc(C=O)c1", "product": "CC(C)CC(=O)[N]c1cccc(C=O)c1 + [H]", "bond_dissociation_enthalpy_kj_per_mol": 421.2}
{"substituent": "carboxy", "molecule": "O=Cc1cccc(NC(=O)CC(=O)O)c1", "product": "O=Cc1cccc([N]C(=O)CC(=O)O)c1 + [H]", "bond_dissociation_enthalpy_kj_per_mol": 422.1}
{"substituent": "acetyl", "molecule": "CC(=O)CC(=O)Nc1cccc(C=O)c1", "product": "CC(=O)CC(=O)[N]c1cccc(C=O)c1 + [H]", "bond_dissociation_enthalpy_kj_per_mol": 422.9}
{"substituent": "methoxycarbonyl", "molecule": "COC(=O)CC(=O)Nc1cccc(C=O)c1", "product": "COC(=O)CC(=O)[N]c1cccc(C=O)c1 + [H]", "bond_dissociation_enthalpy_kj_per_mol": 427.9}
{"substituent": "fluoro", "molecule": "O=Cc1cccc(NC(=O)CF)c1", "product": "O=Cc1cccc([N]C(=O)CF)c1 + [H]", "bond_dissociation_enthalpy_kj_per_mol": 430.3}
{"substituent": "methoxy", "molecule": "COCC(=O)Nc1cccc(C=O)c1", "product": "COCC(=O)[N]c1cccc(C=O)c1 + [H]", "bond_dissociation_enthalpy_kj_per_mol": 433.3}
{"substituent": "dimethylamino", "molecule": "CN(C)CC(=O)Nc1cccc(C=O)c1", "product": "CN(C)CC(=O)[N]c1cccc(C=O)c1 + [H]", "bond_dissociation_enthalpy_kj_per_mol": 433.6}

{"substituent": "dimethylphosphino", "molecule": "CP(C)c1cccc(CC(N)=O)c1", "product": "CP(C)c1c[c]ccc1 + [CH2]C(N)=O", "bond_dissociation_enthalpy_kj_per_mol": 417.1}
{"substituent": "methylsulfinyl", "molecule": "CS(=O)c1cccc(CC(N)=O)c1", "product": "CS(=O)c1c[c]ccc1 + [CH2]C(N)=O", "bond_dissociation_enthalpy_kj_per_mol": 417.9}
{"substituent": "fluoro", "molecule": "NC(=O)Cc1cccc(F)c1", "product": "[CH2]C(N)=O + Fc1c[c]ccc1", "bond_dissociation_enthalpy_kj_per_mol": 418.1}
{"substituent": "H", "molecule": "NC(=O)Cc1ccccc1", "product": "[CH2]C(N)=O + [c]1ccccc1", "bond_dissociation_enthalpy_kj_per_mol": 418.4}
{"substituent": "mercapto", "molecule": "NC(=O)Cc1cccc(S)c1", "product": "[CH2]C(N)=O + Sc1c[c]ccc1", "bond_dissociation_enthalpy_kj_per_mol": 418.4}
{"substituent": "nitrosooxy", "molecule": "NC(=O)Cc1cccc(ON=O)c1", "product": "[CH2]C(N)=O + O=NOc1c[c]ccc1", "bond_dissociation_enthalpy_kj_per_mol": 418.5}
{"substituent": "vinyl", "molecule": "C=Cc1cccc(CC(N)=O)c1", "product": "C=Cc1c[c]ccc1 + [CH2]C(N)=O", "bond_dissociation_enthalpy_kj_per_mol": 418.6}
{"substituent": "aminomethyl", "molecule": "NCc1cccc(CC(N)=O)c1", "product": "NCc1c[c]ccc1 + [CH2]C(N)=O", "bond_dissociation_enthalpy_kj_per_mol": 418.8}
{"substituent": "propynyl", "molecule": "CC#Cc1cccc(CC(N)=O)c1", "product": "CC#Cc1c[c]ccc1 + [CH2]C(N)=O", "bond_dissociation_enthalpy_kj_per_mol": 419.1}
{"substituent": "2-furyl", "molecule": "NC(=O)Cc1cccc(-c2ccco2)c1", "product": "[CH2]C(N)=O + [c]1cccc(-c2ccco2)c1", "bond_dissociation_enthalpy_kj_per_mol": 419.5}
{"substituent": "dimethylamino", "molecule": "CN(C)c1cccc(CC(N)=O)c1", "product": "CN(C)c1c[c]ccc1 + [CH2]C(N)=O", "bond_dissociation_enthalpy_kj_per_mol": 419.5}

Deprotonation enthalpy

{"substituent": "4-fluorophenyl", "molecule": "O=C(NCc1ccccc1)Nc1ccc(F)cc1", "product": "O=C([N-]Cc1ccccc1)Nc1ccc(F)cc1", "deprotonation_enthalpy_kj_per_mol": 1445.1}
{"substituent": "fluoromethyl", "molecule": "O=C(NCF)NCc1ccccc1", "product": "O=C([N-]Cc1ccccc1)NCF", "deprotonation_enthalpy_kj_per_mol": 1462.0}
{"substituent": "4-aminophenyl", "molecule": "Nc1ccc(NC(=O)NCc2ccccc2)cc1", "product": "Nc1ccc(NC(=O)[N-]Cc2ccccc2)cc1", "deprotonation_enthalpy_kj_per_mol": 1462.6}
{"substituent": "methoxymethyl", "molecule": "COCNC(=O)NCc1ccccc1", "product": "COCNC(=O)[N-]Cc1ccccc1", "deprotonation_enthalpy_kj_per_mol": 1471.3}
{"substituent": "benzyl", "molecule": "O=C(NCc1ccccc1)NCc1ccccc1", "product": "O=C([N-]Cc1ccccc1)NCc1ccccc1", "deprotonation_enthalpy_kj_per_mol": 1479.5}
{"substituent": "methoxycarbonyl", "molecule": "COC(=O)NC(=O)NCc1ccccc1", "product": "COC(=O)NC(=O)[N-]Cc1ccccc1", "deprotonation_enthalpy_kj_per_mol": 1480.5}
{"substituent": "allyl", "molecule": "C=CCNC(=O)NCc1ccccc1", "product": "C=CCNC(=O)[N-]Cc1ccccc1", "deprotonation_enthalpy_kj_per_mol": 1483.8}
{"substituent": "H", "molecule": "NC(=O)NCc1ccccc1", "product": "NC(=O)[N-]Cc1ccccc1", "deprotonation_enthalpy_kj_per_mol": 1491.2}